Torsional profiles of CC#CCC(N)=O, computed (isolated molecules, the rest relaxed at each angle, atoms numbered as in the SMILES, hydrogens last, ±0.004 eV)

C3-C4-C5-N6 angle (degrees): relative energy (eV)
- 0: 0.000
- 30: 0.015
- 60: 0.071
- 90: 0.127
- 120: 0.160
- 150: 0.166
- 180: 0.166
- 210: 0.166
- 240: 0.160
- 270: 0.127
- 300: 0.071
- 330: 0.015